Acidities of NC(Cc1ccccc1)C(=O)NCC=O (calculated, gas phase, 298.15 K, ±0.03 eV)

ion formed: atom, deprotonation enthalpy (eV)
- NC(Cc1ccccc1)C(=O)[N-]CC=O: N, 15.017
- NC(Cc1ccccc1)C(=O)N[CH-]C=O: C, 15.072
- N[C-](Cc1ccccc1)C(=O)NCC=O: C, 15.780